## Computed heats of reaction (gas phase, 298.15 K, ±1.5 to 4 kJ/mol)

reaction: heat of reaction (kJ/mol), Gibbs energy of reaction (kJ/mol)
Nc1nc(Br)c[nH]1 + Cl (hydrogen chloride) = Nc1nc(Cl)c[nH]1 + Br (hydrogen bromide): 4, 4
Nc1nc(Br)c[nH]1 + ClCl (chlorine) = Nc1nc(Br)c(Cl)[nH]1 + Cl (hydrogen chloride): -106, -105
Nc1nc(Br)c[nH]1 + O[N+](=O)[O-] (nitric acid) = Nc1nc(Br)c([N+](=O)[O-])[nH]1 + O (water): -116, -109
CN(C)c1nc(S)co1 + ClCl (chlorine) = CN(CCl)c1nc(S)co1 + Cl (hydrogen chloride): -132, -128
CN(C)c1nc(S)co1 + O[N+](=O)[O-] (nitric acid) = CN(C)c1nc(S)c([N+](=O)[O-])o1 + O (water): -122, -115
CN(C)c1nc(S)co1 + ClCl (chlorine) = CN(C)c1nc(S)c(Cl)o1 + Cl (hydrogen chloride): -106, -104
COC(=O)CC(C)CNC(C)=O + O (water) = CC(=O)NCC(C)CC(=O)O + CO (methanol): 22, 16
COC(=O)CC(C)CNC(C)=O + O (water) = CC(=O)O (acetic acid) + COC(=O)CC(C)CN: 28, 23
COC(=O)CC(C)CNC(C)=O + C (methane) = CCC(C)CNC(C)=O + COC=O (methyl formate): 49, 37
COC(=O)CC(C)CNC(C)=O + C (methane) = CC (ethane) + COC(=O)CC(C)CNC=O: 39, 37
c1ncnc(COC23CCCNCCC2NCC3)n1 + ClCl (chlorine) = ClC1CC2NCCC2(OCc2ncncn2)CCCN1 + Cl (hydrogen chloride): -156, -155
c1ncnc(COC23CCCNCCC2NCC3)n1 + ClCl (chlorine) = Clc1ncnc(COC23CCCNCCC2NCC3)n1 + Cl (hydrogen chloride): -121, -118
c1ncnc(COC23CCCNCCC2NCC3)n1 + ClCl (chlorine) = ClC1CNC2CCNCCCC12OCc1ncncn1 + Cl (hydrogen chloride): -128, -124
c1ncnc(COC23CCCNCCC2NCC3)n1 + C (methane) = COC12CCCNCCC1NCC2 + Cc1ncncn1: 5, -11
C=Cc1cc(NC(C)=O)nc(OC(C)=O)n1 + ClCl (chlorine) = C=Cc1cc(NC(=O)CCl)nc(OC(C)=O)n1 + Cl (hydrogen chloride): -108, -102
C=Cc1cc(NC(C)=O)nc(OC(C)=O)n1 + BrBr (bromine) = CC(=O)Nc1cc(C(Br)CBr)nc(OC(C)=O)n1: -103, -53
C=Cc1cc(NC(C)=O)nc(OC(C)=O)n1 + O[N+](=O)[O-] (nitric acid) = C=Cc1nc(OC(C)=O)nc(NC(C)=O)c1[N+](=O)[O-] + O (water): -73, -65
C=Cc1cc(NC(C)=O)nc(OC(C)=O)n1 + O (water) = C=Cc1cc(NC(C)=O)nc(O)n1 + CC(=O)O (acetic acid): -32, -37
O=C(Nc1cnccn1)c1ncn[nH]1 + ClCl (chlorine) = O=C(Nc1cnccn1)c1nc(Cl)n[nH]1 + Cl (hydrogen chloride): -109, -106
O=C(Nc1cnccn1)c1ncn[nH]1 + ClCl (chlorine) = O=C(Nc1nccnc1Cl)c1ncn[nH]1 + Cl (hydrogen chloride): -104, -102
O=C(Nc1cnccn1)c1ncn[nH]1 + O (water) = Nc1cnccn1 + O=C(O)c1ncn[nH]1: 23, 16
O=C(Nc1cnccn1)c1ncn[nH]1 + O[N+](=O)[O-] (nitric acid) = O=C(Nc1cncc([N+](=O)[O-])n1)c1ncn[nH]1 + O (water): -108, -102
OCCNc1cccc(Cc2ccccc2)c1 + ClCl (chlorine) = OCCNc1cccc(C(Cl)c2ccccc2)c1 + Cl (hydrogen chloride): -116, -113
OCCNc1cccc(Cc2ccccc2)c1 + C (methane) = CCNc1cccc(Cc2ccccc2)c1 + CO (methanol): 28, 17
OCCNc1cccc(Cc2ccccc2)c1 + ClCl (chlorine) = OC(Cl)CNc1cccc(Cc2ccccc2)c1 + Cl (hydrogen chloride): -143, -139
OCCNc1cccc(Cc2ccccc2)c1 + C (methane) = CCO (ethanol) + CNc1cccc(Cc2ccccc2)c1: 23, 11
NC1COCS1 + ClCl (chlorine) = NC1SCOC1Cl + Cl (hydrogen chloride): -136, -133
NC1COCS1 + ClCl (chlorine) = NC1COC(Cl)S1 + Cl (hydrogen chloride): -135, -133
NC1COCS1 + OO (hydrogen peroxide) = NC1COCS1=O + O (water): -215, -210
C=CC1CCCC(SC)C1 + ClCl (chlorine) = C=CC1CCC(Cl)C(SC)C1 + Cl (hydrogen chloride): -127, -125
C=CC1CCCC(SC)C1 + C=CC=C (1,3-butadiene) = CSC1CCCC(C2CC=CCC2)C1: -159, -96
C=CC1CCCC(SC)C1 + Cl (hydrogen chloride) = CSC1CCCC(C(C)Cl)C1: -72, -25
C=CC1CCCC(SC)C1 + C (methane) = C=C (ethylene) + CSC1CCCC(C)C1: 20, 17
OC(F)Cl + ClCl (chlorine) = OC(F)(Cl)Cl + Cl (hydrogen chloride): -101, -99
OC(F)Cl = O=C(F)Cl + [H][H] (hydrogen): 55, 19
OC(F)Cl + O (water) = OC(O)F + Cl (hydrogen chloride): -20, -18
CC(=O)C=CP(C)(C)=O + Br (hydrogen bromide) = CC(=O)C(Br)CP(C)(C)=O: -74, -26
CC(=O)C=CP(C)(C)=O + ClCl (chlorine) = CC(=O)C=CP(C)(=O)CCl + Cl (hydrogen chloride): -102, -99
CC(=O)C=CP(C)(C)=O + NO (hydroxylamine) = CC(C=CP(C)(C)=O)=NO + O (water): -53, -47
CC(=O)C=CP(C)(C)=O + BrBr (bromine) = CC(=O)C(Br)C(Br)P(C)(C)=O: -103, -49
CSc1cnccc1C(C)=O + C (methane) = CC=O (acetaldehyde) + CSc1cnccc1C: 21, 12
CSc1cnccc1C(C)=O + ClCl (chlorine) = CSc1c(C(C)=O)ccnc1Cl + Cl (hydrogen chloride): -121, -119
CSc1cnccc1C(C)=O + O[N+](=O)[O-] (nitric acid) = CSc1c(C(C)=O)ccnc1[N+](=O)[O-] + O (water): -110, -104
CSc1cnccc1C(C)=O + ClCl (chlorine) = CSc1cnc(Cl)cc1C(C)=O + Cl (hydrogen chloride): -126, -125